Reaction enthalpies from bond strengths, computed (isolated molecules, 298.15 K, bond dissociation enthalpies in kJ/mol, machine-learned potential, ±2 kJ/mol)

O=C1CCC1Br + C → CC1CCC1=O + Br; broken C-Br in O=C1CCC1Br 258.8, C-H in C 438.0; formed C-C in CC1CCC1=O 350.2, Br-H in Br 364.7; ΔH 696.8 - 714.9 = -18.1 kJ/mol

CS(=O)(=O)CCCCF + O → CS(=O)(=O)CC(O)CCF + [H][H]; broken C-H in CS(=O)(=O)CCCCF 408.6, O-H in O 496.4; formed C-O in CS(=O)(=O)CC(O)CCF 402.0, H-H in [H][H] 435.4; ΔH 905.0 - 837.4 = 67.6 kJ/mol